## Calculated geometry (isolated molecules, Å, at the energy minimum)

17
C5H6F3NOS
C -2.9728 0.9653 -2.5513
C 0.2722 0.0622 -0.3756
H -4.0544 0.8611 -2.5535
H 1.3128 0.0936 -0.6575
N 0.7384 -0.5013 1.9666
H -2.7131 2.0195 -2.5348
C -0.0567 -0.1908 1.0097
O 2.0679 -0.6130 1.4715
H -1.0854 -0.1025 1.3387
H -2.5690 0.4857 -3.4394
S -2.3836 0.1320 -1.0667
F 2.8868 0.0254 3.4483
C -0.6682 0.2615 -1.3184
C 2.8923 -0.9111 2.5101
F 2.5878 -2.0652 3.0862
F 4.1111 -0.9974 2.0023
H -0.3660 0.4751 -2.3363

Structure: CS/C=C\C=N/OC(F)(F)F

17
C5H6F3NOS
H -1.9351 3.2554 2.3538
H -0.1597 3.4118 2.4659
C -0.4569 0.7119 -0.6469
H -1.3463 2.4655 0.0916
N 0.4881 -1.2826 -1.4320
F 0.3643 -3.6071 -2.7373
C -1.0189 2.7965 2.7166
H 0.4213 -0.8912 0.5900
H -1.0804 2.6867 3.7958
C 1.4369 -3.2384 -2.0501
S -0.8407 1.1364 2.0394
O 1.1257 -2.4649 -0.9754
F 2.0284 -4.3185 -1.5703
C -0.8881 1.5164 0.3406
F 2.2664 -2.6323 -2.8885
C 0.1872 -0.5606 -0.4181
H -0.5923 1.0149 -1.6753

Structure: CS/C=C\C=N\OC(F)(F)F

51
C17H28BrN3O2
H -2.2250 3.1270 3.3738
C 4.0264 -2.0229 -2.5377
H 0.4247 0.2363 4.5968
N -2.5926 1.0320 3.2430
Br 0.1708 0.6964 -2.6777
H -2.3638 0.2948 -1.5216
H 1.9634 -3.4459 -4.3042
N 2.5013 0.0847 -0.9622
H -3.7978 0.8635 -0.6808
H 4.7186 -2.5851 -3.1477
H -4.0290 2.0147 1.1965
H 2.3578 0.8277 -0.2891
H -3.6453 -0.8641 -1.0653
C 3.5948 -0.6681 -3.0247
H -2.0516 2.3642 -0.3194
H 1.4663 -1.8436 -4.8652
C 1.5006 -1.8376 -2.0460
H -0.5057 -1.2461 -0.4598
H 4.1403 -2.1470 -1.4691
H -3.9107 2.6139 3.5526
C -2.9860 2.4183 3.0112
H 3.9823 -0.3530 -3.9844
H -2.5307 0.8538 4.2368
O -2.6080 -1.2888 1.1341
C -0.3022 -0.5572 4.4235
C -3.1043 0.0281 -0.7651
C 2.6280 -1.8197 -3.0614
H -0.5604 1.5139 2.8863
H 0.8400 -1.2886 0.6661
H 1.6893 -2.6139 -1.2959
C -1.4571 0.8228 1.0930
C -1.2993 0.7375 2.6308
C 3.3852 0.4609 -2.0569
H -1.1122 -0.4428 5.1544
C -0.0322 0.6143 0.5463
C 2.2792 -2.4058 -4.4039
H -3.4384 3.6681 1.3184
H 3.1389 -2.3784 -5.0734
H 0.5587 -2.0799 -2.5331
O 0.7924 1.4852 0.7321
H 2.9419 1.3074 -2.5921
C -3.1846 2.6268 1.5200
N -0.7280 -0.5212 3.0340
C -2.4283 -0.2379 0.5537
C 1.3288 -0.5473 -1.2734
H 0.1864 -1.5086 4.6223
H -1.3906 -1.2567 2.8237
C 0.3622 -0.6898 -0.1169
H -1.1081 2.9238 1.0432
C -1.9183 2.2524 0.7564
H 4.3319 0.7815 -1.6223

Structure: CN[C@@H]1NCCC[C@@]1(C(C)=O)C(=O)C[C@]1(Br)C[C@]2(C)C[C@@H]2CN1

51
C17H28BrN3O2
H -0.8269 1.5893 1.8938
C 0.4874 0.6214 -0.0391
H -0.3150 -2.9379 2.0057
C 3.2145 -1.1929 1.3825
H 4.1060 -0.7147 0.9881
H -2.6091 5.2520 -1.5145
H 2.7049 -0.5363 2.0879
H 1.4628 1.0363 0.2495
H -0.4095 6.2400 -1.4049
H 2.3863 -4.1250 1.1791
C 0.8427 -1.8667 0.5724
H 1.0519 5.3232 -1.0257
O -0.4117 -0.3628 1.9529
Br -2.2889 0.7989 -0.8205
H 1.1824 -4.9031 2.1941
H 0.9506 2.9377 -0.9891
C 0.2180 -0.5186 0.9271
C -2.0615 -2.9627 -1.5736
C -0.4996 1.7719 -0.0494
H -1.8902 -2.2799 -2.4152
H -0.4271 -4.9485 0.3505
C 2.3155 -1.5875 0.2360
H -1.7935 -3.9672 -1.8891
C 0.0848 5.2771 -1.5292
C 0.7391 -2.8398 1.7523
N -1.2904 -2.6010 -0.3900
H 3.5071 -2.0892 1.9305
H -3.1193 -2.9421 -1.3217
C 0.1253 -2.4822 -0.6703
C -1.5549 4.4558 0.2813
C 0.6162 -4.7343 0.1174
C -2.2522 4.3424 -1.0535
H -2.7363 2.9059 1.1980
H -2.8678 3.4687 -1.2068
H -1.6648 3.7682 2.3067
N 0.6387 -3.7975 -1.0017
H 1.0791 -5.6624 -0.2160
H 1.2386 -2.4278 2.6290
C 1.3098 -4.2018 1.3677
O 2.7467 -1.6705 -0.8934
H -0.2950 2.3814 -2.0997
H 0.3293 -1.8478 -1.5426
H 0.2643 5.1278 -2.5955
H 0.6027 0.2351 -1.0506
N -0.7346 2.3103 1.1886
C -0.1304 2.8002 -1.1075
H 1.5724 -3.6977 -1.3757
H -1.4429 5.4507 0.6895
C -1.7440 3.3573 1.3026
C -0.7656 4.1657 -0.9678
H -1.6460 -1.7196 -0.0400

Structure: CN[C@@H]1NCCC[C@]1(C(C)=O)C(=O)C[C@]1(Br)C[C@@]2(C)C[C@H]2CN1

18
C6H8F2OS
H 1.8411 0.3340 3.5888
C 0.3916 0.7646 1.2782
H 2.5457 -0.7533 2.3421
F -2.5508 -0.5072 -3.4541
C -1.0725 0.6630 -2.0626
F -0.4151 -0.9208 -3.6683
O -0.8458 -0.3755 3.3000
H -1.0277 1.4400 -2.8266
C 1.7575 -0.6249 3.0813
H 0.5147 1.6907 1.8288
H 1.7778 -1.4351 3.8061
C 0.3246 0.6898 -0.0229
C 0.2319 0.5727 -1.3220
H -1.8872 0.8928 -1.3791
C -1.3904 -0.6341 -2.7630
S 0.1575 -0.7073 2.2659
H 1.1302 0.3968 -1.9014
H -1.4830 -1.4863 -2.0914

Structure: C[S@@](=O)C=C=CCC(F)F

31
C13H14N2O2
C -0.1523 0.0938 -0.8690
C 2.5785 -3.2289 -0.1718
O 0.0542 1.8216 1.5059
N -0.0671 -0.0621 2.7991
H -1.9876 -1.3055 -3.3709
C -0.2551 0.4440 4.0903
N -1.7950 1.0263 -4.6331
H 1.6387 -1.5307 1.6130
C -1.2888 0.7267 -3.3693
C -1.4330 -0.5515 -2.8274
C -0.1931 1.9255 4.2953
C 0.1253 0.6150 1.6047
C 1.2674 -1.3226 0.6146
H 0.7330 2.3320 3.8965
H -0.4485 2.6771 -3.0556
H -1.9782 2.0035 -4.7872
H -2.5729 0.4557 -4.9181
H 1.5468 -1.9263 -1.4584
H -1.0043 -1.8499 -1.1858
C -0.0215 1.3758 -1.4117
H 2.8351 -3.4957 0.8452
H -0.2755 2.1133 5.3602
H -1.0010 2.4117 3.7536
C 1.7933 -2.1757 -0.4349
C 0.4348 -0.2728 0.4375
H 0.5166 2.1325 -0.8625
O -0.4517 -0.3483 4.9846
H -0.1297 -1.0667 2.7610
H 2.9774 -3.8436 -0.9644
C -0.8717 -0.8578 -1.5967
C -0.5740 1.6834 -2.6450

Structure: C=C/C=C(/C(=O)NC(C)=O)c1ccc(N)cc1